# Computed deprotonation enthalpies (isolated molecules, 298.15 K, machine-learned potential, ±2 kJ/mol)

## COc1c[nH]c(Cl)n1

ion formed,atom,deprotonation enthalpy (kJ/mol)
COc1c[n-]c(Cl)n1,N,1416.7

## Nc1ccc(C=CC(=O)O)cc1

ion formed,atom,deprotonation enthalpy (kJ/mol)
Nc1ccc(C=CC(=O)[O-])cc1,O,1442.7
[NH-]c1ccc(C=CC(=O)O)cc1,N,1453.7

## CSc1cc(CO)[nH]n1

ion formed,atom,deprotonation enthalpy (kJ/mol)
CSc1cc(CO)[n-]n1,N,1428.0
CSc1cc(C[O-])[nH]n1,O,1495.4